Calculated bond strengths (gas phase, 298.15 K, machine-learned potential, ±1.9 kJ/mol)

Fc1cnc(Cc2ccccc2)nc1

bond,radicals formed,bond dissociation enthalpy (kJ/mol)
C-H,Fc1cnc([CH]c2ccccc2)nc1 + hydrogen atom ([H]),345.3
C-C,Fc1cn[c]nc1 + benzyl radical ([CH2]c1ccccc1),380.8
C-C,[CH2]c1ncc(F)cn1 + phenyl radical ([c]1ccccc1),389.6
C-H,Fc1[c]nc(Cc2ccccc2)nc1 + hydrogen atom ([H]),448.5
C-H,Fc1cnc(Cc2c[c]ccc2)nc1 + hydrogen atom ([H]),470.9
C-H,Fc1cnc(Cc2cc[c]cc2)nc1 + hydrogen atom ([H]),472.2
C-H,Fc1cnc(Cc2[c]cccc2)nc1 + hydrogen atom ([H]),473.0
C-F,fluorine atom ([F]) + [c]1cnc(Cc2ccccc2)nc1,522.7

Fc1cnc(Cl)nc1

bond,radicals formed,bond dissociation enthalpy (kJ/mol)
C-Cl,Fc1cn[c]nc1 + chlorine atom ([Cl]),391.6
C-H,Fc1[c]nc(Cl)nc1 + hydrogen atom ([H]),453.8
C-F,fluorine atom ([F]) + Clc1nc[c]cn1,522.7

Fc1cnc(F)nc1

bond,radicals formed,bond dissociation enthalpy (kJ/mol)
C-H,Fc1[c]nc(F)nc1 + hydrogen atom ([H]),456.5
C-F,fluorine atom ([F]) + Fc1nc[c]cn1,523.4
C-F,Fc1cn[c]nc1 + fluorine atom ([F]),540.5

Fc1cnc(S)nc1

bond,radicals formed,bond dissociation enthalpy (kJ/mol)
C-S,Fc1cn[c]nc1 + sulfanyl radical ([SH]),366.0
S-H,Fc1cnc([S])nc1 + hydrogen atom ([H]),374.8
C-H,Fc1[c]nc(S)nc1 + hydrogen atom ([H]),451.2
C-F,fluorine atom ([F]) + Sc1nc[c]cn1,522.2

Fc1cncnc1

bond,radicals formed,bond dissociation enthalpy (kJ/mol)
C-H,Fc1[c]ncnc1 + hydrogen atom ([H]),449.9
C-H,Fc1cn[c]nc1 + hydrogen atom ([H]),461.5
C-F,fluorine atom ([F]) + [c]1cncnc1,522.1

Fc1ncc(C2CC2)cn1

bond,radicals formed,bond dissociation enthalpy (kJ/mol)
C-H,Fc1ncc([C]2CC2)cn1 + hydrogen atom ([H]),413.2
C-H,Fc1n[c]c(C2CC2)cn1 + hydrogen atom ([H]),446.6
C-H,Fc1ncc(C2[CH]C2)cn1 + hydrogen atom ([H]),456.3
C-C,Fc1nc[c]cn1 + [CH]1CC1,484.7
C-F,fluorine atom ([F]) + [c]1ncc(C2CC2)cn1,541.8

Fc1ncc(S)cn1

bond,radicals formed,bond dissociation enthalpy (kJ/mol)
S-H,Fc1ncc([S])cn1 + hydrogen atom ([H]),337.3
C-S,Fc1nc[c]cn1 + sulfanyl radical ([SH]),373.5
C-H,Fc1n[c]c(S)cn1 + hydrogen atom ([H]),452.4
C-F,fluorine atom ([F]) + Sc1cn[c]nc1,541.6